Reaction enthalpies from bond strengths, calculated (isolated molecules, 298.15 K, bond dissociation enthalpies in kJ/mol, ±2 kJ/mol)

CC(=O)Nc1ccc(Br)cn1 + F → CC(=O)Nc1ccc(F)cn1 + Br: ΔH 25 kJ/mol
  broken: C-Br in CC(=O)Nc1ccc(Br)cn1 346, F-H in F 570
  formed: C-F in CC(=O)Nc1ccc(F)cn1 526, Br-H in Br 365

CC(=O)Nc1ccc(C(C)C)nc1 + S → CC(=O)NS + CC(C)c1ccccn1: ΔH 62 kJ/mol
  broken: N-C in CC(=O)Nc1ccc(C(C)C)nc1 461, S-H in S 380
  formed: N-S in CC(=O)NS 304, C-H in CC(C)c1ccccn1 475